**Proton affinities (calculated, gas phase, 298.15 K, from a machine-learned potential, ±0.02 eV)**

Cc1ccc(CCP(C)C)cc1:

| ion formed | atom | proton affinity (eV) |
| --- | --- | --- |
| Cc1ccc(CC[PH+](C)C)cc1 | P | 10.182 |

CSc1ccc(O)nn1:

| ion formed | atom | proton affinity (eV) |
| --- | --- | --- |
| CSc1ccc(O)n[nH+]1 | N | 9.635 |
| CSc1ccc(O)[nH+]n1 | N | 9.518 |
| C[SH+]c1ccc(O)nn1 | S | 8.417 |
| CSc1ccc([OH2+])nn1 | O | 7.425 |